# Conformers (computed, isolated molecules, atoms numbered as in the SMILES, hydrogens last, ±0.4 kJ/mol)

## CP(C)[C@H]1C[C@@H]1/C=C/c1ccc(C(F)(F)F)cc1

conformer	shape	energy above the lowest (kJ/mol)
1	C1-P2-C4-C5 99°; C5-C6-C7-C8 148°; C7-C8-C9-C10 -11°; C11-C12-C13-F14 -108°	0.0
2	C1-P2-C4-C5 99°; C5-C6-C7-C8 151°; C7-C8-C9-C10 -162°; C11-C12-C13-F14 -81°	0.1
3	C1-P2-C4-C5 96°; C5-C6-C7-C8 18°; C7-C8-C9-C10 13°; C11-C12-C13-F14 -39°	5.6
4	C1-P2-C4-C5 -164°; C5-C6-C7-C8 -90°; C7-C8-C9-C10 164°; C11-C12-C13-F14 -116°	5.8
5	C1-P2-C4-C5 -37°; C5-C6-C7-C8 19°; C7-C8-C9-C10 13°; C11-C12-C13-F14 155°	13.9

## CP(C)[C@H]1C[C@@H]1/C=C\c1ccc(C(F)(F)F)cc1

conformer	shape	energy above the lowest (kJ/mol)
1	C1-P2-C4-C5 97°; C5-C6-C7-C8 139°; C7-C8-C9-C10 -41°; C11-C12-C13-F14 -47°	0.0
2	C1-P2-C4-C5 66°; C5-C6-C7-C8 169°; C7-C8-C9-C10 -143°; C11-C12-C13-F14 -128°	4.9
3	C1-P2-C4-C5 97°; C5-C6-C7-C8 48°; C7-C8-C9-C10 -149°; C11-C12-C13-F14 33°	6.4
4	C1-P2-C4-C5 81°; C5-C6-C7-C8 -148°; C7-C8-C9-C10 -39°; C11-C12-C13-F14 159°	7.5
5	C1-P2-C4-C5 -178°; C5-C6-C7-C8 -148°; C7-C8-C9-C10 145°; C11-C12-C13-F14 -66°	7.6

## CP(C)[C@H]1C[C@H]1/C=C/c1ccccc1

conformer	shape	energy above the lowest (kJ/mol)
1	C1-P2-C4-C5 -157°; C5-C6-C7-C8 -151°; C7-C8-C9-C10 -177°	0.0
2	C1-P2-C4-C5 -162°; C5-C6-C7-C8 -26°; C7-C8-C9-C10 -19°	8.4
3	C1-P2-C4-C5 -162°; C5-C6-C7-C8 -20°; C7-C8-C9-C10 173°	8.5
4	C1-P2-C4-C5 97°; C5-C6-C7-C8 -27°; C7-C8-C9-C10 -2°	15.9
5	C1-P2-C4-C5 -11°; C5-C6-C7-C8 124°; C7-C8-C9-C10 -16°	18.0

## CP(C)[C@H]1C[C@H]1/C=C\c1ccccc1

conformer	shape	energy above the lowest (kJ/mol)
1	C1-P2-C4-C5 103°; C5-C6-C7-C8 -169°; C7-C8-C9-C10 147°	0.0
2	C1-P2-C4-C5 95°; C5-C6-C7-C8 -136°; C7-C8-C9-C10 42°	3.2
3	C1-P2-C4-C5 98°; C5-C6-C7-C8 -139°; C7-C8-C9-C10 -138°	3.2
4	C1-P2-C4-C5 93°; C5-C6-C7-C8 -49°; C7-C8-C9-C10 146°	10.0
5	C1-P2-C4-C5 94°; C5-C6-C7-C8 -53°; C7-C8-C9-C10 152°	10.1